Conformers, computed (gas phase, atoms numbered as in the SMILES, hydrogens last, ±0.1 kcal/mol):

COC[C@@H]1C=C[C@@H](c2ccc(OC)cc2)C=C1:

{"conformer": "1", "shape": "C1-O2-C3-C4 -176°; O2-C3-C4-C5 -172°; C6-C7-C8-C9 -115°; C10-C11-O12-C13 0°", "relative_energy_kcal_per_mol": 0.00}
{"conformer": "2", "shape": "C1-O2-C3-C4 -177°; O2-C3-C4-C5 -172°; C6-C7-C8-C9 -115°; C10-C11-O12-C13 -180°", "relative_energy_kcal_per_mol": 0.09}
{"conformer": "3", "shape": "C1-O2-C3-C4 -80°; O2-C3-C4-C5 -60°; C6-C7-C8-C9 -120°; C10-C11-O12-C13 0°", "relative_energy_kcal_per_mol": 1.22}
{"conformer": "4", "shape": "C1-O2-C3-C4 -179°; O2-C3-C4-C5 63°; C6-C7-C8-C9 -117°; C10-C11-O12-C13 0°", "relative_energy_kcal_per_mol": 1.25}
{"conformer": "5", "shape": "C1-O2-C3-C4 180°; O2-C3-C4-C5 63°; C6-C7-C8-C9 -117°; C10-C11-O12-C13 -180°", "relative_energy_kcal_per_mol": 1.39}

COC[C@@H]1C=C[C@@H](c2ccncc2)C=C1:

{"conformer": "1", "shape": "C1-O2-C3-C4 -179°; O2-C3-C4-C5 -173°; C6-C7-C8-C9 67°", "relative_energy_kcal_per_mol": 0.00}
{"conformer": "2", "shape": "C1-O2-C3-C4 -180°; O2-C3-C4-C5 63°; C6-C7-C8-C9 -118°", "relative_energy_kcal_per_mol": 1.11}
{"conformer": "3", "shape": "C1-O2-C3-C4 81°; O2-C3-C4-C5 -175°; C6-C7-C8-C9 65°", "relative_energy_kcal_per_mol": 1.28}
{"conformer": "4", "shape": "C1-O2-C3-C4 74°; O2-C3-C4-C5 45°; C6-C7-C8-C9 -118°", "relative_energy_kcal_per_mol": 2.62}

COc1ccc([C@@H]2C=C[C@@H](C(=O)O)C=C2)cc1:

{"conformer": "1", "shape": "C1-O2-C3-C4 0°; C5-C6-C7-C8 -117°; C9-C10-C11-O12 120°; C10-C11-O13-H27 179°", "relative_energy_kcal_per_mol": 0.00}
{"conformer": "2", "shape": "C1-O2-C3-C4 -180°; C5-C6-C7-C8 -113°; C9-C10-C11-O12 2°; C10-C11-O13-H27 180°", "relative_energy_kcal_per_mol": 0.14}
{"conformer": "3", "shape": "C1-O2-C3-C4 0°; C5-C6-C7-C8 -119°; C9-C10-C11-O12 -145°; C10-C11-O13-H27 -3°", "relative_energy_kcal_per_mol": 2.49}
{"conformer": "4", "shape": "C1-O2-C3-C4 -180°; C5-C6-C7-C8 -118°; C9-C10-C11-O12 -118°; C10-C11-O13-H27 0°", "relative_energy_kcal_per_mol": 2.82}

COc1ccc([C@@H]2C=C[C@@H](C(F)F)C=C2)cc1:

{"conformer": "1", "shape": "C1-O2-C3-C4 180°; C5-C6-C7-C8 64°; C9-C10-C11-F12 -58°", "relative_energy_kcal_per_mol": 0.00}
{"conformer": "2", "shape": "C1-O2-C3-C4 180°; C5-C6-C7-C8 -118°; C9-C10-C11-F12 -176°", "relative_energy_kcal_per_mol": 0.08}
{"conformer": "3", "shape": "C1-O2-C3-C4 0°; C5-C6-C7-C8 -119°; C9-C10-C11-F12 57°", "relative_energy_kcal_per_mol": 1.26}
{"conformer": "4", "shape": "C1-O2-C3-C4 -180°; C5-C6-C7-C8 -116°; C9-C10-C11-F12 -173°", "relative_energy_kcal_per_mol": 1.39}

COc1ccc([C@@H]2C=C[C@H](C(N)=O)C=C2)cc1:

{"conformer": "1", "shape": "C1-O2-C3-C4 -180°; C5-C6-C7-C8 46°; C9-C10-C11-N12 -95°; C10-C11-N12-H27 179°", "relative_energy_kcal_per_mol": 0.00}
{"conformer": "2", "shape": "C1-O2-C3-C4 0°; C5-C6-C7-C8 -143°; C9-C10-C11-N12 -94°; C10-C11-N12-H27 176°", "relative_energy_kcal_per_mol": 0.02}
{"conformer": "3", "shape": "C1-O2-C3-C4 180°; C5-C6-C7-C8 -94°; C9-C10-C11-N12 -30°; C10-C11-N12-H27 3°", "relative_energy_kcal_per_mol": 0.04}

COc1ccc([C@@H]2C=C[C@@H](C(N)=O)C=C2)cc1:

{"conformer": "1", "shape": "C1-O2-C3-C4 180°; C5-C6-C7-C8 65°; C9-C10-C11-N12 29°; C10-C11-N12-H27 171°", "relative_energy_kcal_per_mol": 0.00}
{"conformer": "2", "shape": "C1-O2-C3-C4 -180°; C5-C6-C7-C8 -105°; C9-C10-C11-N12 28°; C10-C11-N12-H27 172°", "relative_energy_kcal_per_mol": 0.10}
{"conformer": "3", "shape": "C1-O2-C3-C4 1°; C5-C6-C7-C8 69°; C9-C10-C11-N12 96°; C10-C11-N12-H27 -6°", "relative_energy_kcal_per_mol": 0.11}
{"conformer": "4", "shape": "C1-O2-C3-C4 1°; C5-C6-C7-C8 -116°; C9-C10-C11-N12 -153°; C10-C11-N12-H27 -177°", "relative_energy_kcal_per_mol": 2.48}
{"conformer": "5", "shape": "C1-O2-C3-C4 179°; C5-C6-C7-C8 -114°; C9-C10-C11-N12 -78°; C10-C11-N12-H27 6°", "relative_energy_kcal_per_mol": 2.61}